Reaction enthalpies from bond strengths (computed, isolated molecules, 298.15 K, bond dissociation enthalpies in kJ/mol, ±3 kJ/mol)

CCCNS(=O)(=O)c1cccc(C(=O)OC)c1 + Br -> CCBr + CNS(=O)(=O)c1cccc(C(=O)OC)c1
Broken: C-C in CCCNS(=O)(=O)c1cccc(C(=O)OC)c1 355.4, Br-H in Br 364.7
Formed: C-Br in CCBr 296.5, C-H in CNS(=O)(=O)c1cccc(C(=O)OC)c1 401.1
ΔH = 720.1 - 697.6 = 22.5 kJ/mol